## Geometry (calculated, gas phase, Å, at the energy minimum)

### C[C@@H](CN(C)C)OC(=O)CCC(=O)O, C9H17NO4

Rotational constants (GHz): 1.224, 0.336, 0.300

31
C[C@@H](CN(C)C)OC(=O)CCC(=O)O C9H17NO4
N -0.26 -1.89 -1.05
H 0.58 3.07 -1.56
C 0.08 -1.06 1.27
C 0.74 3.99 0.33
O 1.19 0.95 -0.16
H -0.97 -2.54 -2.90
H 1.23 -1.87 -2.49
H 2.09 5.25 0.59
H -0.85 -3.83 -1.68
H 1.76 -1.33 -0.90
H 0.17 -0.54 3.35
C -1.10 -2.77 -1.84
O -0.61 0.17 0.94
H -1.49 2.45 0.62
H 1.49 -3.07 -1.21
C -0.20 -1.35 2.73
H 1.14 -0.90 1.11
C -0.87 2.18 -0.23
C -0.09 3.36 -0.76
H -1.27 -1.45 2.90
H -0.02 -3.11 0.67
C 0.04 1.05 0.17
H -1.54 -2.22 0.55
H -1.54 1.78 -1.01
C -0.47 -2.15 0.37
H -2.15 -2.62 -1.58
C 1.13 -2.05 -1.43
O 1.61 4.89 -0.16
H -0.75 4.13 -1.15
H 0.29 -2.28 3.02
O 0.64 3.76 1.51

### C=C[C@@H]1CN(Cl)CCO1, C6H10ClNO

Rotational constants (GHz): 2.807, 0.840, 0.686

19
C=C[C@@H]1CN(Cl)CCO1 C6H10ClNO
H -2.15 1.27 1.42
O -0.27 0.14 -1.13
C -1.65 1.27 0.46
H -2.39 3.15 -0.10
H 2.31 -0.32 -0.50
N 1.04 -1.31 0.89
C 0.49 -1.01 -1.42
H -0.13 -0.18 2.20
H 0.88 -0.88 -2.43
H -1.29 2.30 -1.33
H -1.46 -0.84 0.23
C -1.78 2.30 -0.37
C -0.82 0.05 0.17
Cl 2.34 -1.46 2.05
H -0.15 -1.90 -1.40
C 0.29 -0.09 1.20
C 1.63 -1.18 -0.44
H 0.93 0.80 1.16
H 2.19 -2.09 -0.66